Computed reaction thermochemistry (isolated molecules, 298.15 K, ±0.6 kcal/mol)

reaction: type | ΔH (kcal/mol)
NCCNC(=O)CCN + water, O = NCCC(=O)O + NCCN: hydrolysis of the C(=O)-N bond | 6.8
NCCNC(=O)CCN + chlorine, ClCl = NCCNC(=O)C(Cl)CN + hydrogen chloride, Cl: chlorination of a saturated carbon | -28.5
NCCNC(=O)CCl + water, O = NCCN + O=C(O)CCl: hydrolysis of the C(=O)-N bond | 11.4
NCCNC(=O)CCl + water, O = NCCNC(=O)CO + hydrogen chloride, Cl: exchange of chlorine for hydroxyl | 3.5
NCCNC(=O)CF + chlorine, ClCl = NCC(Cl)NC(=O)CF + hydrogen chloride, Cl: chlorination of a saturated carbon | -30.0
NCCNC(=O)CF + methane, C = CCF + NCCNC=O: exchange of groups with methane | 6.7
NCCNC(=O)CN + water, O = glycine, NCC(=O)O + NCCN: hydrolysis of the C(=O)-N bond | 7.9
NCCNC(=O)CN + chlorine, ClCl = NCC(=O)NC(Cl)CN + hydrogen chloride, Cl: chlorination of a saturated carbon | -32.0
NCCNC(=O)CO + methane, C = CCNC(=O)CO + methylamine, CN: exchange of groups with methane | 6.5
NCCNC(=O)CO + chlorine, ClCl = NCC(Cl)NC(=O)CO + hydrogen chloride, Cl: chlorination of a saturated carbon | -32.6
NCCNC(=O)COO + chlorine, ClCl = NC(Cl)CNC(=O)COO + hydrogen chloride, Cl: chlorination of a saturated carbon | -34.5
NCCNC(=O)COO + water, O = NCCN + O=C(O)COO: hydrolysis of the C(=O)-N bond | 8.3
NCNC(=O)CC(=O)O + water, O = NCN + malonic acid, O=C(O)CC(=O)O: hydrolysis of the C(=O)-N bond | 9.6
NCNC(=O)CC(=O)O + chlorine, ClCl = NC(Cl)NC(=O)CC(=O)O + hydrogen chloride, Cl: chlorination of a saturated carbon | -29.8
NCNC(=O)CCO + chlorine, ClCl = NCNC(=O)CC(O)Cl + hydrogen chloride, Cl: chlorination of a saturated carbon | -34.8
NCNC(=O)CCO + water, O = NCN + O=C(O)CCO: hydrolysis of the C(=O)-N bond | 6.9
NCNC(=O)CO + chlorine, ClCl = NCNC(=O)C(O)Cl + hydrogen chloride, Cl: chlorination of a saturated carbon | -32.4
NCNC(=O)CO + water, O = NCN + O=C(O)CO: hydrolysis of the C(=O)-N bond | 7.4
NCNC(=O)C[N+](=O)[O-] + chlorine, ClCl = NC(Cl)NC(=O)C[N+](=O)[O-] + hydrogen chloride, Cl: chlorination of a saturated carbon | -30.3
O=C(CB(O)O)NCS + methane, C = CB(O)O + CC(=O)NCS: exchange of groups with methane | 7.4
O=C(CB(O)O)NCS + chlorine, ClCl = O=C(CB(O)O)NC(S)Cl + hydrogen chloride, Cl: chlorination of a saturated carbon | -26.3
O=C(CBr)NCCO + water, O = ethanolamine, NCCO + O=C(O)CBr: hydrolysis of the C(=O)-N bond | 9.7
O=C(CBr)NCCO + chlorine, ClCl = O=C(NCCO)C(Cl)Br + hydrogen chloride, Cl: chlorination of a saturated carbon | -23.1